**Geometry, calculated (gas phase, Å, at the energy minimum)**

Oc1ccc2ccccc2c1C(F)F, C11H8F2O:

22
Oc1ccc2ccccc2c1C(F)F
H 1.377 3.266 -1.397
C 1.333 2.268 -0.984
C -2.526 0.459 -0.091
H -0.790 2.262 -0.906
C 0.026 0.397 -0.165
C -1.219 -0.228 0.143
H -0.072 -3.201 1.324
H -2.275 -2.967 1.291
F -2.592 1.636 0.598
C 1.233 -0.309 0.079
C 2.530 1.564 -0.737
C 2.477 0.298 -0.216
O -2.431 -2.081 0.959
F -2.680 0.782 -1.409
H 3.384 -0.257 -0.020
C -1.231 -1.499 0.668
C 1.171 -1.617 0.619
H -3.375 -0.147 0.205
H 3.482 2.024 -0.959
C -0.028 -2.202 0.908
C 0.113 1.705 -0.709
H 2.093 -2.152 0.802

Rotational constants (GHz): 0.994, 0.667, 0.430

Oc1ccc2n[nH]cc2n1, C6H5N3O:

15
Oc1ccc2n[nH]cc2n1
N 2.029 -0.475 1.565
C -1.040 1.202 -1.108
O -2.605 -0.466 -1.664
C 1.093 -1.380 1.201
H 0.451 2.622 -0.524
C 0.084 1.609 -0.456
H -1.621 1.869 -1.726
H 1.113 -2.398 1.542
H -2.777 -1.397 -1.486
C 0.753 0.631 0.322
C 0.224 -0.684 0.374
N 1.867 0.754 1.059
N -0.905 -1.089 -0.282
H 2.817 -0.640 2.165
C -1.481 -0.157 -0.981

Rotational constants (GHz): 3.600, 1.109, 0.848

Oc1ccc2nnccc2c1, C8H6N2O:

17
Oc1ccc2nnccc2c1
H -2.713 0.578 -0.402
H -2.819 2.338 1.365
C 0.871 -1.369 -1.083
N 0.305 1.601 1.754
C -0.610 0.198 -0.020
H 0.412 -2.559 -2.499
C -0.379 -0.819 -0.978
C 1.937 -0.940 -0.250
C 1.730 0.039 0.676
H -1.190 -1.151 -1.615
C -1.842 0.838 0.185
H 2.902 -1.408 -0.377
H 2.521 0.388 1.324
C 0.447 0.631 0.812
O 1.185 -2.347 -1.971
C -1.904 1.805 1.154
N -0.850 2.179 1.924

Rotational constants (GHz): 2.988, 0.844, 0.658

Oc1ccc2ocnc2c1, C7H5NO2:

15
Oc1ccc2ocnc2c1
H -0.550 -2.547 -1.169
N 0.599 2.040 1.016
O -2.433 -0.907 -1.515
C -1.294 -0.573 -0.838
H -3.023 -0.151 -1.527
C 0.106 0.903 0.371
C 1.751 1.663 1.447
H -1.839 1.471 -0.383
C 0.869 -1.373 -0.061
O 2.120 0.383 1.173
C -0.330 -1.588 -0.724
H 1.613 -2.148 0.029
H 2.462 2.248 2.002
C -1.098 0.688 -0.295
C 1.048 -0.109 0.473

Rotational constants (GHz): 3.621, 1.078, 0.831

Oc1cccc(C#Cc2nnoc2C#CC(F)(F)F)c1, C13H5F3N2O2:

25
Oc1cccc(C#Cc2nnoc2C#CC(F)(F)F)c1
H 3.486 0.940 3.990
C -2.926 1.325 -2.468
C -0.277 -1.284 -0.821
C 1.233 -0.351 1.128
C -2.539 0.187 -2.542
H 1.845 2.459 2.910
O -2.564 -1.997 -3.479
C -3.394 2.711 -2.378
O 3.879 -1.509 3.395
N -1.036 -3.065 -2.349
C 1.930 1.434 2.579
C -1.090 -1.769 -1.862
F -3.194 3.360 -3.523
F -2.745 3.367 -1.417
C 2.961 -0.728 2.764
H 3.861 -2.391 3.016
H 2.243 -2.231 1.402
C -2.054 -1.134 -2.593
C 1.117 0.975 1.550
C 0.412 -0.848 0.073
F -4.695 2.761 -2.102
C 2.160 -1.206 1.737
N -1.865 -3.224 -3.271
H 0.400 1.628 1.074
C 2.850 0.593 3.189

Rotational constants (GHz): 0.411, 0.149, 0.111

Oc1cccc(C(F)(F)S)c1, C7H6F2OS:

17
Oc1cccc(C(F)(F)S)c1
C -1.416 0.030 -0.136
C -0.171 0.489 0.275
C 0.919 -1.106 -1.147
H -2.440 -1.365 -1.401
C -0.321 -1.573 -1.574
C -0.080 1.574 1.311
H 0.010 2.024 3.588
S -0.078 0.843 2.962
H 2.809 -1.292 -1.305
H 1.962 0.292 0.113
H -2.315 0.476 0.259
O 2.024 -1.698 -1.678
H -0.357 -2.374 -2.297
C 1.000 -0.076 -0.219
F -1.113 2.444 1.186
F 1.044 2.316 1.129
C -1.478 -1.002 -1.067

Rotational constants (GHz): 1.726, 0.618, 0.554